Calculated geometry and vibrations (isolated molecules, Å, at the energy minimum):

O=C[C@@H]1CCC(=O)[C@H](S)C1, C7H10O2S:

20
C7H10O2S
C 0.8245 -1.4464 -0.5946
H 0.7058 -0.2323 -2.3814
C -0.5231 0.8405 0.6762
C 0.1504 -0.2349 1.5395
H 1.1956 0.0517 1.6864
O -0.9437 1.9672 -2.5561
H -0.8475 -0.6048 -1.6730
H -0.4752 3.0778 -0.9498
S -0.6294 -0.3841 3.1635
H -1.5682 0.5614 0.5210
H 1.8830 -1.2190 -0.4392
C 0.1829 -0.3370 -1.4323
O -0.3262 -2.5719 1.1716
H -0.9689 -1.6694 2.9881
H -0.5201 1.7877 1.2170
C 0.1842 0.9807 -0.6759
H 0.7501 -2.4153 -1.0826
C -0.4591 2.0961 -1.4593
H 1.2169 1.3001 -0.4810
C 0.1680 -1.5480 0.7619

Frequencies (harmonic, cm-1): 58, 69, 142, 179, 190, 231, 261, 292, 334, 373, 425, 452, 555, 668, 721, 728, 806, 822, 870, 912, 941, 964, 1000, 1042, 1071, 1100, 1108, 1147, 1174, 1236, 1248, 1280, 1307, 1320, 1346, 1354, 1364, 1402, 1425, 1480, 1491, 1506, 1776, 1780, 2678, 2917, 2991, 3030, 3036, 3042, 3057, 3091, 3110, 3125
Zero-point energy: 418.9 kJ/mol
Entropy at 298.15 K (vibrations below 60 cm^-1 counted as 60): 416.4 J/(mol K)
Rotational constants (GHz): 1.987, 0.724, 0.569

COCCOC(=O)/C=C/[Si](C)(C)C, C9H18O3Si:

31
C9H18O3Si
H -2.4216 1.2586 -3.7471
Si -2.4542 -0.3190 -1.8506
H 3.8549 1.7935 4.3400
H -4.6915 0.7172 -1.6453
O 2.2348 -0.3142 0.3221
H -3.7849 -1.5654 -3.5232
H -0.8434 0.5012 -3.5507
H -2.1865 -2.2879 -3.3314
H 0.4718 0.3155 -1.2585
O 3.4195 1.3922 2.3539
O 0.7762 -1.6947 1.3425
C 3.2313 2.1606 3.5187
H 3.1551 -1.7792 1.4538
C 3.2315 -0.7089 1.2741
H -3.4368 -2.5781 -2.1232
C -3.9024 0.4356 -0.9463
H 2.1854 2.1410 3.8390
C 3.0949 0.0403 2.5729
H -1.3379 1.8075 -2.4716
C -3.0166 -1.8281 -2.7944
H -4.3278 -0.2682 -0.2297
H -3.6027 1.3298 -0.3991
H -1.4413 -1.5772 0.1768
H 4.1806 -0.4682 0.8041
H 3.5154 3.1818 3.2839
C -1.6896 0.9264 -3.0096
C -1.1812 -0.8516 -0.5921
H 3.7799 -0.4038 3.3069
H 2.0760 -0.0589 2.9597
C 0.0808 -0.4068 -0.5536
C 1.0304 -0.8914 0.4779

Frequencies (harmonic, cm-1): 17, 29, 53, 70, 86, 92, 108, 149, 158, 166, 171, 178, 188, 194, 215, 236, 251, 288, 303, 343, 368, 466, 548, 620, 671, 678, 702, 704, 708, 738, 775, 790, 860, 862, 872, 879, 885, 905, 964, 1029, 1064, 1083, 1138, 1177, 1192, 1199, 1240, 1259, 1279, 1289, 1289, 1297, 1333, 1341, 1407, 1439, 1458, 1460, 1461, 1470, 1470, 1478, 1480, 1482, 1500, 1510, 1524, 1657, 1774, 2984, 2995, 3028, 3028, 3029, 3042, 3052, 3088, 3110, 3111, 3112, 3114, 3114, 3116, 3116, 3143, 3153, 3182
Zero-point energy: 679.4 kJ/mol
Entropy at 298.15 K (vibrations below 60 cm^-1 counted as 60): 570.4 J/(mol K)
Rotational constants (GHz): 1.388, 0.232, 0.222

C#C[C@@H]1CC(=O)N(Cc2ccccc2)C1, C13H13NO:

28
C13H13NO
H 0.3117 -2.5443 0.5002
C 0.3370 -1.2662 -1.2211
C 0.9273 -2.1085 -0.2763
H 3.0959 -0.5354 -3.0597
H 0.2953 4.8488 2.6101
C 2.4917 -0.9768 -2.2797
H -1.2050 1.8636 -0.9476
C -0.2345 4.0203 2.2101
H -1.4867 -0.4971 -2.0489
O -2.0170 -1.6047 1.5122
H 2.7369 -3.0376 0.3965
H -2.4877 0.7539 2.8448
H 4.1315 -2.0295 -1.3820
C -1.7353 -0.4599 1.2173
C -1.5608 1.9360 1.2191
N -1.4071 -0.0179 -0.0326
C 1.1276 -0.7041 -2.2191
C -1.1312 -0.9396 -1.1173
H 0.6743 -0.0518 -2.9554
H -2.5740 2.2448 0.9570
H -0.7306 0.6208 2.7417
H -1.7121 -1.8372 -0.9119
H 0.1852 1.3693 0.0348
C -1.6467 0.7269 2.1586
C -0.9061 1.3416 -0.0392
C 3.0731 -1.8152 -1.3370
C -0.8410 3.0807 1.7608
C 2.2881 -2.3810 -0.3354

Frequencies (harmonic, cm-1): 22, 34, 56, 94, 121, 153, 196, 220, 250, 305, 366, 411, 429, 458, 497, 519, 540, 603, 616, 628, 654, 657, 678, 715, 762, 801, 832, 866, 880, 928, 934, 953, 993, 1010, 1018, 1049, 1053, 1058, 1070, 1101, 1124, 1172, 1177, 1199, 1209, 1233, 1237, 1270, 1283, 1320, 1328, 1347, 1368, 1381, 1387, 1458, 1475, 1484, 1490, 1532, 1538, 1634, 1654, 1766, 2178, 3022, 3054, 3056, 3068, 3093, 3120, 3145, 3167, 3178, 3187, 3197, 3208, 3462
Zero-point energy: 602.5 kJ/mol
Entropy at 298.15 K (vibrations below 60 cm^-1 counted as 60): 479.4 J/(mol K)
Rotational constants (GHz): 0.976, 0.381, 0.327

CC(=O)O[C@@H](CC1CCC1)c1cccs1, C12H16O2S:

31
C12H16O2S
H 0.9272 1.3931 1.2010
H -3.1688 -3.3417 -0.8727
H -0.8572 4.6116 0.8641
H -1.9647 0.5116 0.7823
H 0.8092 4.0779 1.1482
O -0.9361 -1.8680 -2.5260
C -0.2701 2.6465 -0.1034
C -0.1310 1.5962 1.0239
H 4.0971 -1.2617 -1.4167
H 4.0297 -2.2346 1.0217
H 0.4818 2.6586 -0.8898
H -0.5828 0.0213 -1.2027
H -1.6834 -4.2789 -0.8118
C -2.2382 -3.5471 -1.3963
H -2.4359 -3.9401 -2.3868
C -0.4394 -0.5300 -0.2736
C -0.9009 0.2988 0.9114
H -0.1688 2.7035 3.0035
H -0.7962 -0.2901 1.8269
C -0.2135 3.7434 0.9823
C 3.2125 -1.7929 0.4773
H -1.7090 2.6268 2.1234
C -0.6244 2.6719 2.0161
C 3.2200 -1.2832 -0.7893
S 1.6641 -1.6796 1.1988
C -1.4216 -2.2951 -1.5106
C 0.9957 -0.9400 -0.2065
C 1.9427 -0.7972 -1.1814
H 1.7160 -0.3757 -2.1490
H -1.2618 2.5939 -0.5565
O -1.2921 -1.6991 -0.3076

Frequencies (harmonic, cm-1): 26, 44, 47, 52, 63, 81, 86, 140, 173, 202, 221, 276, 303, 327, 407, 467, 493, 546, 588, 599, 635, 642, 675, 686, 713, 763, 774, 793, 850, 868, 896, 918, 918, 925, 938, 961, 984, 990, 1028, 1053, 1062, 1072, 1094, 1106, 1137, 1152, 1203, 1210, 1230, 1254, 1258, 1265, 1274, 1276, 1278, 1298, 1318, 1357, 1364, 1405, 1413, 1416, 1480, 1480, 1483, 1488, 1490, 1494, 1518, 1582, 1798, 3027, 3045, 3049, 3056, 3066, 3069, 3074, 3092, 3111, 3114, 3132, 3141, 3181, 3214, 3227, 3254
Zero-point energy: 677.4 kJ/mol
Entropy at 298.15 K (vibrations below 60 cm^-1 counted as 60): 530.5 J/(mol K)
Rotational constants (GHz): 0.621, 0.407, 0.301

C=Cc1ccc2cccc(CN)c2c1, C13H13N:

27
C13H13N
C -0.8146 1.7059 -0.3879
H 0.0843 -3.6005 2.5362
H 1.4166 -0.8308 -2.3678
H -2.7492 2.1311 0.4977
H 1.0740 1.0228 -1.0591
C -1.9267 1.4319 0.4507
C -1.6758 3.8589 -1.3315
H 2.0234 -3.1782 1.0575
C 0.2239 0.8004 -0.4267
H 3.2598 -1.8101 -0.3218
C -0.9321 -1.8144 1.9727
H -1.7864 -1.9897 2.6130
H 2.8428 -0.1303 -0.5530
C 0.2148 -0.3932 0.3387
C 2.4546 -1.1457 -0.6335
C 0.1063 -2.7070 1.9283
H 1.8579 -2.3681 -2.1484
H -1.5122 4.7197 -1.9621
C -0.7330 2.9191 -1.2068
C -0.9001 -0.6431 1.1801
H -2.6251 3.7997 -0.8186
C -1.9619 0.2973 1.2107
N 2.1801 -1.4136 -2.0480
C 1.2828 -1.3394 0.2957
H 0.1937 3.0400 -1.7566
C 1.2105 -2.4633 1.0850
H -2.8086 0.1005 1.8554

Frequencies (harmonic, cm-1): 48, 87, 94, 139, 172, 192, 226, 262, 310, 337, 391, 436, 440, 483, 520, 528, 563, 586, 641, 708, 719, 734, 767, 805, 845, 858, 894, 900, 910, 921, 923, 935, 979, 990, 1016, 1041, 1055, 1083, 1103, 1156, 1172, 1187, 1223, 1240, 1276, 1292, 1330, 1362, 1371, 1393, 1413, 1416, 1451, 1483, 1494, 1507, 1551, 1626, 1640, 1668, 1670, 1682, 3056, 3100, 3151, 3160, 3168, 3174, 3176, 3179, 3200, 3202, 3247, 3495, 3576
Zero-point energy: 592.9 kJ/mol
Entropy at 298.15 K (vibrations below 60 cm^-1 counted as 60): 451.8 J/(mol K)
Rotational constants (GHz): 1.106, 0.530, 0.369